## Calculated dissociation curves (gas phase, molecules kept rigid in the shapes that they have in contact, zero with the same shapes far apart, ±0.1 kcal/mol)

### C[Si](C)(C)C=S and c1cnc[nH]1, S···H

distance (Å)  interaction energy (kcal/mol)
2.08          -3.0
2.28          -5.6
2.48          -6.2
2.68          -5.9
2.88          -5.2
3.18          -4.0
3.48          -3.1
3.98          -1.9
4.48          -1.3
5.48          -0.6
6.48          -0.3
8.48          -0.1

### C=C=CCOC and CC=O, C···C

distance (Å)  interaction energy (kcal/mol)
3.00          -3.0
3.20          -4.8
3.40          -5.3
3.60          -5.0
3.80          -4.5
4.10          -3.7
4.40          -2.9
4.90          -1.9
5.40          -1.2
6.40          -0.5
7.40          -0.2
9.40          0.0

### C=C[C@@H](C)N and CO, N···H

distance (Å)  interaction energy (kcal/mol)
1.53          -2.9
1.73          -7.2
1.93          -8.2
2.13          -7.7
2.33          -6.6
2.63          -5.0
2.93          -3.6
3.43          -2.1
3.93          -1.3
4.93          -0.5
5.93          -0.2
7.93          -0.1

### BrCSSCBr and CNC(C)=O, S···O

distance (Å)  interaction energy (kcal/mol)
2.85          -4.8
3.05          -7.0
3.25          -7.5
3.45          -7.2
3.65          -6.5
3.95          -5.2
4.25          -4.1
4.75          -2.7
5.25          -1.7
6.25          -0.8
7.25          -0.4
9.25          -0.2

### BrBr and CC(C)C, Br···C

distance (Å)  interaction energy (kcal/mol)
3.52          -1.1
3.72          -1.9
3.92          -2.1
4.12          -1.9
4.32          -1.7
4.62          -1.3
4.92          -1.0
5.42          -0.6
5.92          -0.4
6.92          -0.2
7.92          -0.1
9.92          0.0

### COC(Cl)Cl and FC(F)F, Cl···C

distance (Å)  interaction energy (kcal/mol)
3.24          -1.9
3.44          -3.0
3.64          -3.3
3.84          -3.1
4.04          -2.8
4.34          -2.3
4.64          -1.8
5.14          -1.1
5.64          -0.7
6.64          -0.3
7.64          -0.2
9.64          -0.1